# Reaction thermochemistry, calculated (isolated molecules, 298.15 K, ±3 kJ/mol)

{"reaction": "O=C(CO)c1cccc(F)c1 + ClCl (chlorine) → O=C(c1cccc(F)c1)C(O)Cl + Cl (hydrogen chloride)", "type": "chlorination of a saturated carbon", "delta_h_kj_per_mol": -128.5, "delta_g_kj_per_mol": -125.0}
{"reaction": "O=C(CO)c1cccc(S)c1 + O[N+](=O)[O-] (nitric acid) → O=C(CO)c1ccc([N+](=O)[O-])c(S)c1 + O (water)", "type": "nitration of the aromatic ring with nitric acid", "delta_h_kj_per_mol": -105.8, "delta_g_kj_per_mol": -98.5}